Bond dissociation enthalpies (calculated, isolated molecules, 298.15 K, some bonds left out, from a machine-learned potential, ±0.5 kcal/mol):

CCC1CC1C=NO

bond: radicals formed; bond dissociation enthalpy (kcal/mol)
C-C: [CH3] + [CH2]C1CC1C=NO; 88.2
C-C: [CH2]C + ON=CC1[CH]C1; 98.4
C-C: CCC1[CH]C1 + [CH]=NO; 107.3
N-O: CCC1CC1C=[N] + [OH]; 62.8
C-H: [CH2]CC1CC1C=NO + [H]; 102.7
C-H: C[CH]C1CC1C=NO + [H]; 97.7
C-H: CC[C]1CC1C=NO + [H]; 106.3
C-H: CCC1[CH]C1C=NO + [H]; 110.4
C-H: CCC1C[C]1C=NO + [H]; 96.9
C-H: CCC1CC1[C]=NO + [H]; 104.3
O-H: CCC1CC1C=N[O] + [H]; 85.3

CCC1CC1[Si](C)(C)C

C-C: [CH3] + [CH2]C1CC1[Si](C)(C)C; 86.7
C-C: [CH2]C + C[Si](C)(C)C1[CH]C1; 97.1
C-Si: CCC1[CH]C1 + C[Si](C)C; 100.3
C-Si: CCC1CC1[Si](C)C + [CH3]; 92.6
C-H: [CH2]CC1CC1[Si](C)(C)C + [H]; 101.4
C-H: C[CH]C1CC1[Si](C)(C)C + [H]; 96.7
C-H: CC[C]1CC1[Si](C)(C)C + [H]; 104.8
C-H: CCC1[CH]C1[Si](C)(C)C + [H]; 107.3
C-H: CCC1C[C]1[Si](C)(C)C + [H]; 102.0
C-H: [CH2][Si](C)(C)C1CC1CC + [H]; 101.2

CCC1CCC(C(C)C)C1NC

C-C: [CH3] + [CH2]C1CCC(C(C)C)C1NC; 89.1
C-C: [CH2]C + CNC1[CH]CCC1C(C)C; 85.6
C-C: CCC1CC[CH]C1NC + C[CH]C; 85.6
C-C: C[CH]C1CCC(CC)C1NC + [CH3]; 87.1
C-N: CCC1[CH]C(C(C)C)CC1 + C[NH]; 79.6
C-N: CCC1CCC(C(C)C)C1[NH] + [CH3]; 80.7
C-H: [CH2]CC1CCC(C(C)C)C1NC + [H]; 101.5
C-H: C[CH]C1CCC(C(C)C)C1NC + [H]; 98.2
C-H: CC[C]1CCC(C(C)C)C1NC + [H]; 95.6
C-H: CCC1[CH]CC(C(C)C)C1NC + [H]; 96.9
C-H: CCC1C[CH]C(C(C)C)C1NC + [H]; 97.3
C-H: CCC1CC[C](C(C)C)C1NC + [H]; 94.7
C-H: CCC1CCC([C](C)C)C1NC + [H]; 96.8
C-H: [CH2]C(C)C1CCC(CC)C1NC + [H]; 102.2
C-H: CCC1CCC(C(C)C)[C]1NC + [H]; 90.1
N-H: CCC1CCC(C(C)C)C1[N]C + [H]; 93.2
C-H: [CH2]NC1C(CC)CCC1C(C)C + [H]; 92.9

CCC1CCC(C)N1

C-C: [CH3] + [CH2]C1CCC(C)N1; 89.8
C-C: [CH2]C + CC1CC[CH]N1; 81.4
C-C: CCC1CC[CH]N1 + [CH3]; 82.4
C-H: [CH2]CC1CCC(C)N1 + [H]; 101.3
C-H: C[CH]C1CCC(C)N1 + [H]; 99.2
C-H: CC[C]1CCC(C)N1 + [H]; 90.5
C-H: CCC1[CH]CC(C)N1 + [H]; 97.9
C-H: CCC1C[CH]C(C)N1 + [H]; 97.7
C-H: CCC1CC[C](C)N1 + [H]; 90.3
C-H: [CH2]C1CCC(CC)N1 + [H]; 101.8
N-H: CCC1CCC(C)[N]1 + [H]; 92.8

CCC1CCC(N)CS1

C-C: [CH3] + [CH2]C1CCC(N)CS1; 89.3
C-C: [CH2]C + NC1CC[CH]SC1; 82.6
C-N: CCC1CC[CH]CS1 + [NH2]; 86.0
C-H: [CH2]CC1CCC(N)CS1 + [H]; 101.4
C-H: C[CH]C1CCC(N)CS1 + [H]; 98.0
C-H: CC[C]1CCC(N)CS1 + [H]; 93.1
C-H: CCC1[CH]CC(N)CS1 + [H]; 97.8
C-H: CCC1C[CH]C(N)CS1 + [H]; 99.8
C-H: CCC1CC[C](N)CS1 + [H]; 91.3
N-H: CCC1CCC([NH])CS1 + [H]; 100.6
C-H: CCC1CCC(N)[CH]S1 + [H]; 93.9

CCC1CCC(NN)(C(F)(F)F)OC1C=O

C-C: [CH3] + [CH2]C1CCC(NN)(C(F)(F)F)OC1C=O; 89.0
C-C: [CH2]C + NNC1(C(F)(F)F)CC[CH]C(C=O)O1; 87.5
C-N: CCC1CC[C](C(F)(F)F)OC1C=O + [NH]N; 67.6
N-N: CCC1CCC([NH])(C(F)(F)F)OC1C=O + [NH2]; 66.5
C-C: CCC1CC[C](NN)OC1C=O + F[C](F)F; 91.2
C-F: CCC1CCC(NN)([C](F)F)OC1C=O + [F]; 125.6
C-C: CCC1[CH]OC(NN)(C(F)(F)F)CC1 + [CH]=O; 78.8
C-H: [CH2]CC1CCC(NN)(C(F)(F)F)OC1C=O + [H]; 101.4
C-H: C[CH]C1CCC(NN)(C(F)(F)F)OC1C=O + [H]; 98.5
C-H: CC[C]1CCC(NN)(C(F)(F)F)OC1C=O + [H]; 96.0
C-H: CCC1[CH]CC(NN)(C(F)(F)F)OC1C=O + [H]; 99.2
N-H: CCC1CCC([N]N)(C(F)(F)F)OC1C=O + [H]; 81.8
N-H: CCC1CCC(N[NH])(C(F)(F)F)OC1C=O + [H]; 82.8
C-H: CCC1CCC(NN)(C(F)(F)F)OC1[C]=O + [H]; 89.2

CCC1CCC(OC)C(N(O)C(=O)O)(C(F)(F)F)C1

C-C: [CH3] + [CH2]C1CCC(OC)C(N(O)C(=O)O)(C(F)(F)F)C1; 89.9
C-C: [CH2]C + COC1CC[CH]CC1(N(O)C(=O)O)C(F)(F)F; 89.2
C-O: CCC1CC[CH]C(N(O)C(=O)O)(C(F)(F)F)C1 + C[O]; 85.9
C-O: CCC1CCC([O])C(N(O)C(=O)O)(C(F)(F)F)C1 + [CH3]; 84.6
C-N: CCC1CCC(OC)[C](C(F)(F)F)C1 + O=C(O)[N]O; 65.5
N-O: CCC1CCC(OC)C([N]C(=O)O)(C(F)(F)F)C1 + [OH]; 64.3
C-N: CCC1CCC(OC)C([N]O)(C(F)(F)F)C1 + O=[C]O; 76.6
C-O: CCC1CCC(OC)C(N(O)[C]=O)(C(F)(F)F)C1 + [OH]; 107.5
C-C: CCC1CCC(OC)[C](N(O)C(=O)O)C1 + F[C](F)F; 87.5
C-F: CCC1CCC(OC)C([C](F)F)(N(O)C(=O)O)C1 + [F]; 124.4
C-H: [CH2]CC1CCC(OC)C(N(O)C(=O)O)(C(F)(F)F)C1 + [H]; 101.8
C-H: C[CH]C1CCC(OC)C(N(O)C(=O)O)(C(F)(F)F)C1 + [H]; 99.1
C-H: CC[C]1CCC(OC)C(N(O)C(=O)O)(C(F)(F)F)C1 + [H]; 98.5
C-H: CCC1[CH]CC(OC)C(N(O)C(=O)O)(C(F)(F)F)C1 + [H]; 99.3
C-H: CCC1C[CH]C(OC)C(N(O)C(=O)O)(C(F)(F)F)C1 + [H]; 99.7
C-H: CCC1CC[C](OC)C(N(O)C(=O)O)(C(F)(F)F)C1 + [H]; 96.1
C-H: [CH2]OC1CCC(CC)CC1(N(O)C(=O)O)C(F)(F)F + [H]; 100.8
O-H: CCC1CCC(OC)C(N([O])C(=O)O)(C(F)(F)F)C1 + [H]; 81.8
C-H: CCC1[CH]C(N(O)C(=O)O)(C(F)(F)F)C(OC)CC1 + [H]; 100.8